**Isomers, calculated (isolated molecules, 298.15 K, ±0.8 kcal/mol)**

C18H29N5S

| isomer | enthalpy above the lowest of these (kcal/mol) |
| --- | --- |
| c1ncc2c(n1)SCN[C@H](NC[C@@]13CCCCC[C@H]1CCNC3)C2 | 0.0 |
| CCc1ncsc1N[C@H](CN)[C@H]1CC[C@@H]2NC[C@@]21C(C)(C)CC#N | 18.6 |
| CCc1cnc(CCN2CC[C@]34CNCS[C@@H]3CCC[C@@H]4C2)nn1 | 8.0 |

C9H15ClO3

| isomer | enthalpy above the lowest of these (kcal/mol) |
| --- | --- |
| CC(=O)CCC(=O)O[C@H](C)CCCl | 0.1 |
| CO[C@]1(Cl)[C@H](C(=O)O)CCC[C@H]1C | 0.0 |
| COC(=O)CCO[C@H]1CCC[C@@H]1Cl | 15.9 |